**Bond lengths and angles, calculated (gas phase, atoms numbered as in the SMILES, hydrogens last)**

**C[C@H]1C[C@H]2C[C@@H](NC(=O)c3ccc4ncnnc4c3)C[C@@H]21**

{"bond": "C1-C2", "length_angstrom": 1.511}
{"bond": "C2-C3", "length_angstrom": 1.569}
{"bond": "C3-C4", "length_angstrom": 1.546}
{"bond": "C4-C5", "length_angstrom": 1.515}
{"bond": "C5-C6", "length_angstrom": 1.568}
{"bond": "C6-N7", "length_angstrom": 1.453}
{"bond": "N7-C8", "length_angstrom": 1.352}
{"bond": "C8=O9", "length_angstrom": 1.221}
{"bond": "C8-C10", "length_angstrom": 1.501}
{"bond": "C10:C11", "length_angstrom": 1.423}
{"bond": "C11:C12", "length_angstrom": 1.367}
{"bond": "C12:C13", "length_angstrom": 1.416}
{"bond": "C13:N14", "length_angstrom": 1.354}
{"bond": "N14:C15", "length_angstrom": 1.311}
{"bond": "C15:N16", "length_angstrom": 1.364}
{"bond": "N16:N17", "length_angstrom": 1.299}
{"bond": "N17:C18", "length_angstrom": 1.360}
{"bond": "C18:C19", "length_angstrom": 1.415}
{"bond": "C6-C20", "length_angstrom": 1.577}
{"bond": "C20-C21", "length_angstrom": 1.514}
{"bond": "C21-C2", "length_angstrom": 1.551}
{"bond": "C21-C4", "length_angstrom": 1.510}
{"bond": "C19:C10", "length_angstrom": 1.371}
{"bond": "C18:C13", "length_angstrom": 1.409}

{"angle": "C1-C2-C3", "value_degrees": 119.2}
{"angle": "C1-C2-C21", "value_degrees": 119.4}
{"angle": "C3-C2-C21", "value_degrees": 85.4}
{"angle": "C2-C3-C4", "value_degrees": 85.9}
{"angle": "C3-C4-C5", "value_degrees": 138.4}
{"angle": "C3-C4-C21", "value_degrees": 87.6}
{"angle": "C5-C4-C21", "value_degrees": 102.7}
{"angle": "C4-C5-C6", "value_degrees": 100.3}
{"angle": "C5-C6-N7", "value_degrees": 109.9}
{"angle": "C5-C6-C20", "value_degrees": 108.2}
{"angle": "N7-C6-C20", "value_degrees": 112.3}
{"angle": "C6-N7-C8", "value_degrees": 120.9}
{"angle": "N7-C8-O9", "value_degrees": 122.5}
{"angle": "N7-C8-C10", "value_degrees": 116.5}

**C[C@H]1C[C@H]2C[C@H](O)C[C@H](NCc3nnno3)[C@@]23OCN[C@]13/C=N\O**

{"bond": "C1-C2", "length_angstrom": 1.516}
{"bond": "C2-C3", "length_angstrom": 1.567}
{"bond": "C3-C4", "length_angstrom": 1.541}
{"bond": "C4-C5", "length_angstrom": 1.513}
{"bond": "C5-C6", "length_angstrom": 1.555}
{"bond": "C6-O7", "length_angstrom": 1.424}
{"bond": "C6-C8", "length_angstrom": 1.538}
{"bond": "C8-C9", "length_angstrom": 1.557}
{"bond": "C9-N10", "length_angstrom": 1.463}
{"bond": "N10-C11", "length_angstrom": 1.456}
{"bond": "C11-C12", "length_angstrom": 1.497}
{"bond": "C12:N13", "length_angstrom": 1.297}
{"bond": "N13:N14", "length_angstrom": 1.381}
{"bond": "N14:N15", "length_angstrom": 1.246}
{"bond": "N15:O16", "length_angstrom": 1.427}
{"bond": "C9-C17", "length_angstrom": 1.546}
{"bond": "C17-O18", "length_angstrom": 1.449}
{"bond": "O18-C19", "length_angstrom": 1.449}
{"bond": "C19-N20", "length_angstrom": 1.502}
{"bond": "N20-C21", "length_angstrom": 1.463}
{"bond": "C21-C22", "length_angstrom": 1.541}
{"bond": "C22=N23", "length_angstrom": 1.275}
{"bond": "N23-O24", "length_angstrom": 1.417}
{"bond": "C21-C2", "length_angstrom": 1.538}
{"bond": "C17-C4", "length_angstrom": 1.534}
{"bond": "O16:C12", "length_angstrom": 1.326}
{"bond": "C21-C17", "length_angstrom": 1.523}

{"angle": "C1-C2-C3", "value_degrees": 113.7}
{"angle": "C1-C2-C21", "value_degrees": 118.3}
{"angle": "C3-C2-C21", "value_degrees": 97.6}
{"angle": "C2-C3-C4", "value_degrees": 102.1}
{"angle": "C3-C4-C5", "value_degrees": 130.5}
{"angle": "C3-C4-C17", "value_degrees": 106.4}
{"angle": "C5-C4-C17", "value_degrees": 110.8}
{"angle": "C4-C5-C6", "value_degrees": 105.1}
{"angle": "C5-C6-O7", "value_degrees": 111.7}
{"angle": "C5-C6-C8", "value_degrees": 113.0}
{"angle": "O7-C6-C8", "value_degrees": 105.2}
{"angle": "C6-C8-C9", "value_degrees": 115.1}
{"angle": "C8-C9-N10", "value_degrees": 111.2}
{"angle": "C8-C9-C17", "value_degrees": 106.3}